## Weakest bonds, calculated (isolated molecules, 298.15 K, machine-learned potential, ±2 kJ/mol)

molecule: weakest bond; bond dissociation enthalpy (kJ/mol)
O=C(O)CC(=O)OO[N+](=O)[O-]: N-O; 117
O=[N+]([O-])OCS: N-O; 167
COC1CCCC(OO)C1: O-O; 191
COOC=CCC(F)(F)F: O-O; 62